Reaction enthalpies from bond strengths, computed (gas phase, 298.15 K, bond dissociation enthalpies in kJ/mol, ±2 kJ/mol)

O=C1OC(S)CC1[N+](=O)[O-] + chloromethane, CCl → methanethiol, CS + O=C1OC(Cl)CC1[N+](=O)[O-]; broken S-C in O=C1OC(S)CC1[N+](=O)[O-] 306.1, C-Cl in chloromethane, CCl 349.7; formed S-C in methanethiol, CS 311.1, C-Cl in O=C1OC(Cl)CC1[N+](=O)[O-] 347.0; ΔH 655.8 - 658.1 = -2.3 kJ/mol